Tautomers (calculated, isolated molecules, 298.15 K, ±0.5 kcal/mol)

tautomer A	tautomer B	ΔH (A to B) (kcal/mol)	ΔG (A to B) (kcal/mol)
CN(CC#N)C(O)=CN	CN(CC#N)C(=O)CN	-20.9	-21.9
CN(CC#N)C(O)C=N	CN(CC#N)C(=O)CN	-18.8	-20.1
CN(CC#N)C(O)=CO	CN(CC#N)C(=O)CO	-22.9	-23.3
CN(CC#N)C(O)C=O	CN(CC#N)C(=O)CO	-16.7	-17.1
CN(CC#N)C(O)C=S	CN(CC#N)C(=O)CS	-25.4	-26.1
CN(CC#N)C(O)=CS	CN(CC#N)C(=O)CS	-15.9	-16.6
CN(CC#N)C(O)=CS(C)(=O)=O	CN(CC#N)C(=O)CS(C)(=O)=O	-12.3	-13.3
CN(CC#N)C(O)=C[N+](=O)[O-]	CN(CC#N)C(=O)C[N+](=O)[O-]	-5.8	-6.7
CN(CC#N)C(=O)C=[N+]([O-])O	CN(CC#N)C(=O)C[N+](=O)[O-]	-4.1	-4.7
CN(CC#N)C(O)=C=[N+]([O-])O	CN(CC#N)C(=O)C[N+](=O)[O-]	-50.3	-50.2
CN(CC#N)C(O)=Cc1ccc(C#N)cc1	CN(CC#N)C(=O)Cc1ccc(C#N)cc1	-18.8	-19.1
CN(CC(=O)O)C(O)=CC#N	CN(CC(=O)O)C(=O)CC#N	-14.0	-14.5
CN(C=C(O)O)C(O)=CC#N	CN(CC(=O)O)C(=O)CC#N	-36.5	-36.7
CN(C=C(O)O)C(=O)CC#N	CN(CC(=O)O)C(=O)CC#N	-20.4	-21.4
CN(C=C(O)O)C(O)=CC(=O)O	CN(CC(=O)O)C(=O)CC(=O)O	-28.0	-28.9
CN(CC(=O)O)C(=O)C=C(O)O	CN(CC(=O)O)C(=O)CC(=O)O	-8.0	-8.6
CN(C=C(O)O)C(=O)C=C(O)O	CN(CC(=O)O)C(=O)CC(=O)O	-28.2	-29.5
CN(CC(=O)O)C(O)=CC(=O)O	CN(CC(=O)O)C(=O)CC(=O)O	-5.8	-6.6